Bond dissociation enthalpies, calculated (gas phase, 298.15 K, from a machine-learned potential, ±0.03 eV)

CCc1cc2cccc(F)c2[nH]1

bond: radicals formed; bond dissociation enthalpy (eV)
- C-C: [CH3] + [CH2]c1cc2cccc(F)c2[nH]1; 3.251
- C-H: C[CH]c1cc2cccc(F)c2[nH]1 + [H]; 3.685
- N-H: CCC1=Cc2cccc(F)c2[N]1 + [H]; 4.006
- C-H: [CH2]Cc1cc2cccc(F)c2[nH]1 + [H]; 4.393
- C-C: [CH2]C + Fc1cccc2c[c][nH]c12; 4.789
- C-H: CCc1cc2c[c]cc(F)c2[nH]1 + [H]; 4.910
- C-H: CCc1cc2[c]ccc(F)c2[nH]1 + [H]; 4.938
- C-H: CCc1cc2cc[c]c(F)c2[nH]1 + [H]; 5.003
- C-H: CCc1[c]c2cccc(F)c2[nH]1 + [H]; 5.203
- C-F: CCc1cc2ccc[c]c2[nH]1 + [F]; 5.463

CCc1cc2cccc(N(C)C)c2[nH]1

- C-N: CCc1cc2cccc([N]C)c2[nH]1 + [CH3]; 2.806
- C-C: [CH3] + [CH2]c1cc2cccc(N(C)C)c2[nH]1; 3.238
- C-H: C[CH]c1cc2cccc(N(C)C)c2[nH]1 + [H]; 3.679
- N-H: CCC1=Cc2cccc(N(C)C)c2[N]1 + [H]; 3.823
- C-H: [CH2]N(C)c1cccc2cc(CC)[nH]c12 + [H]; 3.929
- C-N: CCc1cc2ccc[c]c2[nH]1 + C[N]C; 4.123
- C-H: [CH2]Cc1cc2cccc(N(C)C)c2[nH]1 + [H]; 4.396
- C-C: [CH2]C + CN(C)c1cccc2c[c][nH]c12; 4.767
- C-H: CCc1cc2c[c]cc(N(C)C)c2[nH]1 + [H]; 4.880
- C-H: CCc1cc2cc[c]c(N(C)C)c2[nH]1 + [H]; 4.888
- C-H: CCc1cc2[c]ccc(N(C)C)c2[nH]1 + [H]; 4.920
- C-H: CCc1[c]c2cccc(N(C)C)c2[nH]1 + [H]; 5.182

CCc1cc2cccc(NC(C)=O)c2[nH]1

- C-C: [CH3] + [CH2]c1cc2cccc(NC(C)=O)c2[nH]1; 3.267
- C-N: CCc1cc2cccc([NH])c2[nH]1 + C[C]=O; 3.477
- C-H: C[CH]c1cc2cccc(NC(C)=O)c2[nH]1 + [H]; 3.689
- C-C: CCc1cc2cccc(N[C]=O)c2[nH]1 + [CH3]; 3.876
- N-H: CCC1=Cc2cccc(NC(C)=O)c2[N]1 + [H]; 3.893
- N-H: CCc1cc2cccc([N]C(C)=O)c2[nH]1 + [H]; 3.958
- C-H: [CH2]C(=O)Nc1cccc2cc(CC)[nH]c12 + [H]; 4.241
- C-H: [CH2]Cc1cc2cccc(NC(C)=O)c2[nH]1 + [H]; 4.405
- C-C: [CH2]C + CC(=O)Nc1cccc2c[c][nH]c12; 4.770
- C-N: CCc1cc2ccc[c]c2[nH]1 + CC([NH])=O; 4.909
- C-H: CCc1cc2c[c]cc(NC(C)=O)c2[nH]1 + [H]; 4.911
- C-H: CCc1cc2cc[c]c(NC(C)=O)c2[nH]1 + [H]; 4.914
- C-H: CCc1cc2[c]ccc(NC(C)=O)c2[nH]1 + [H]; 4.925
- C-H: CCc1[c]c2cccc(NC(C)=O)c2[nH]1 + [H]; 5.192

CCc1cc2cccc(OC(C)=O)c2[nH]1

- C-O: CCc1cc2cccc([O])c2[nH]1 + C[C]=O; 3.005
- C-C: [CH3] + [CH2]c1cc2cccc(OC(C)=O)c2[nH]1; 3.254
- C-H: C[CH]c1cc2cccc(OC(C)=O)c2[nH]1 + [H]; 3.691
- N-H: CCC1=Cc2cccc(OC(C)=O)c2[N]1 + [H]; 4.011
- C-C: CCc1cc2cccc(O[C]=O)c2[nH]1 + [CH3]; 4.071
- C-H: [CH2]C(=O)Oc1cccc2cc(CC)[nH]c12 + [H]; 4.263
- C-O: CCc1cc2ccc[c]c2[nH]1 + CC([O])=O; 4.394
- C-H: [CH2]Cc1cc2cccc(OC(C)=O)c2[nH]1 + [H]; 4.408
- C-C: [CH2]C + CC(=O)Oc1cccc2c[c][nH]c12; 4.777
- C-H: CCc1cc2c[c]cc(OC(C)=O)c2[nH]1 + [H]; 4.915
- C-H: CCc1cc2[c]ccc(OC(C)=O)c2[nH]1 + [H]; 4.927
- C-H: CCc1cc2cc[c]c(OC(C)=O)c2[nH]1 + [H]; 4.977
- C-H: CCc1[c]c2cccc(OC(C)=O)c2[nH]1 + [H]; 5.191